Reaction thermochemistry (computed, gas phase, 298.15 K, from a machine-learned potential, ±0.02 eV)

reaction	type	heat of reaction (eV)
NC(N)C(=O)O + OCF -> NC(N)C(=O)OCF + O	reverse of the hydrolysis of the C(=O)-O bond	0.056
CC(=O)OCF + NCN -> NC(N)C(=O)OCF + C	reverse of the exchange of groups with methane	-0.154
NC(N)C(=O)OC(F)Cl + Cl -> NC(N)C(=O)OCF + ClCl	reverse of the chlorination of a saturated carbon	1.220
CC(N)N + O=COCF -> NC(N)C(=O)OCF + C	reverse of the exchange of groups with methane	-0.344
NC(N)(Cl)C(=O)OCF + Cl -> NC(N)C(=O)OCF + ClCl	reverse of the chlorination of a saturated carbon	1.460
NC(O)C(=O)OC(Cl)Br + Cl -> NC(O)C(=O)OCBr + ClCl	reverse of the chlorination of a saturated carbon	1.055
NC(=O)C(=O)OCBr + [H][H] -> NC(O)C(=O)OCBr	reverse of the loss of hydrogen from the alcohol	-0.215
NCOC(=O)C(N)O + Br -> NC(O)C(=O)OCBr + N	reverse of the exchange of bromine for amino	0.155
CC(=O)OCBr + NCO -> NC(O)C(=O)OCBr + C	reverse of the exchange of groups with methane	-0.216
CC(N)O + O=COCBr -> NC(O)C(=O)OCBr + C	reverse of the exchange of groups with methane	-0.359
NC(O)C(=O)OCCl + Br -> NC(O)C(=O)OCBr + Cl	reverse of the exchange of bromine for chlorine	-0.064
NC(O)(Cl)C(=O)OCBr + Cl -> NC(O)C(=O)OCBr + ClCl	reverse of the chlorination of a saturated carbon	1.360
NC(O)C(=O)O + OCBr -> NC(O)C(=O)OCBr + O	reverse of the hydrolysis of the C(=O)-O bond	0.034
NC(=O)C(=O)OCCl + [H][H] -> NC(O)C(=O)OCCl	reverse of the loss of hydrogen from the alcohol	-0.214
NC(O)C(=O)OC(Cl)Cl + Cl -> NC(O)C(=O)OCCl + ClCl	reverse of the chlorination of a saturated carbon	1.062
NC(O)C(=O)OCO + Cl -> NC(O)C(=O)OCCl + O	reverse of the exchange of chlorine for hydroxyl	0.124
NC(O)C(=O)O + OCCl -> NC(O)C(=O)OCCl + O	reverse of the hydrolysis of the C(=O)-O bond	0.038
CC(N)O + O=COCCl -> NC(O)C(=O)OCCl + C	reverse of the exchange of groups with methane	-0.342
CC(=O)OCCl + NCO -> NC(O)C(=O)OCCl + C	reverse of the exchange of groups with methane	-0.201
NC(O)(Cl)C(=O)OCCl + Cl -> NC(O)C(=O)OCCl + ClCl	reverse of the chlorination of a saturated carbon	1.376
NC(O)C(=O)O + OCS -> NC(O)C(=O)OCS + O	reverse of the hydrolysis of the C(=O)-O bond	-0.084
CC(=O)OCS + NCO -> NC(O)C(=O)OCS + C	reverse of the exchange of groups with methane	-0.147
NC(O)C(=O)OC(S)Cl + Cl -> NC(O)C(=O)OCS + ClCl	reverse of the chlorination of a saturated carbon	1.077
NC(=O)C(=O)OCS + [H][H] -> NC(O)C(=O)OCS	reverse of the loss of hydrogen from the alcohol	-0.211
NC(O)(Cl)C(=O)OCS + Cl -> NC(O)C(=O)OCS + ClCl	reverse of the chlorination of a saturated carbon	1.443
CC(N)O + O=COCS -> NC(O)C(=O)OCS + C	reverse of the exchange of groups with methane	-0.282
NCOC(=O)C(N)S + Br -> NC(S)C(=O)OCBr + N	reverse of the exchange of bromine for amino	0.216
CC(N)S + O=COCBr -> NC(S)C(=O)OCBr + C	reverse of the exchange of groups with methane	-0.325
CC(=O)OCBr + NCS -> NC(S)C(=O)OCBr + C	reverse of the exchange of groups with methane	-0.116
NC(S)(Cl)C(=O)OCBr + Cl -> NC(S)C(=O)OCBr + ClCl	reverse of the chlorination of a saturated carbon	1.210
NC(S)C(=O)OC(Cl)Br + Cl -> NC(S)C(=O)OCBr + ClCl	reverse of the chlorination of a saturated carbon	1.113
NC(S)C(=O)O + OCBr -> NC(S)C(=O)OCBr + O	reverse of the hydrolysis of the C(=O)-O bond	0.038
NC(S)C(=O)OCCl + Br -> NC(S)C(=O)OCBr + Cl	reverse of the exchange of bromine for chlorine	0.012
NC(S)C(=O)OC(F)Cl + Cl -> NC(S)C(=O)OCF + ClCl	reverse of the chlorination of a saturated carbon	1.218
NC(S)C(=O)O + OCF -> NC(S)C(=O)OCF + O	reverse of the hydrolysis of the C(=O)-O bond	0.013
CC(N)S + O=COCF -> NC(S)C(=O)OCF + C	reverse of the exchange of groups with methane	-0.310
NC(S)(Cl)C(=O)OCF + Cl -> NC(S)C(=O)OCF + ClCl	reverse of the chlorination of a saturated carbon	1.156
CC(=O)OCF + NCS -> NC(S)C(=O)OCF + C	reverse of the exchange of groups with methane	-0.098
NC(S)C(=O)OC(O)Cl + Cl -> NC(S)C(=O)OCO + ClCl	reverse of the chlorination of a saturated carbon	1.237
CC(N)S + O=COCO -> NC(S)C(=O)OCO + C	reverse of the exchange of groups with methane	-0.309
CC(=O)OCO + NCS -> NC(S)C(=O)OCO + C	reverse of the exchange of groups with methane	-0.105
NC(S)C(=O)OC=O + [H][H] -> NC(S)C(=O)OCO	reverse of the loss of hydrogen from the alcohol	-0.665
NC(S)C(=O)O + OCO -> NC(S)C(=O)OCO + O	reverse of the hydrolysis of the C(=O)-O bond	-0.150
NC(S)(Cl)C(=O)OCO + Cl -> NC(S)C(=O)OCO + ClCl	reverse of the chlorination of a saturated carbon	1.204
NCC(N)C(=O)OC(O)Cl + Cl -> NCC(N)C(=O)OCO + ClCl	reverse of the chlorination of a saturated carbon	1.305
NCC(N)C(=O)O + OCO -> NCC(N)C(=O)OCO + O	reverse of the hydrolysis of the C(=O)-O bond	-0.058
CC(=O)OCO + NCCN -> NCC(N)C(=O)OCO + C	reverse of the exchange of groups with methane	-0.204
NC(Cl)C(N)C(=O)OCO + Cl -> NCC(N)C(=O)OCO + ClCl	reverse of the chlorination of a saturated carbon	1.593
CCN + NCC(=O)OCO -> NCC(N)C(=O)OCO + C	reverse of the exchange of groups with methane	-0.257
NCC(N)C(=O)OC=O + [H][H] -> NCC(N)C(=O)OCO	reverse of the loss of hydrogen from the alcohol	-0.630
CC(N)F + NCCOC=O -> NCCOC(=O)C(N)F + C	reverse of the exchange of groups with methane	-0.116
NC(Cl)COC(=O)C(N)F + Cl -> NCCOC(=O)C(N)F + ClCl	reverse of the chlorination of a saturated carbon	1.448
NCC(Cl)OC(=O)C(N)F + Cl -> NCCOC(=O)C(N)F + ClCl	reverse of the chlorination of a saturated carbon	1.240
CCN + COC(=O)C(N)F -> NCCOC(=O)C(N)F + C	reverse of the exchange of groups with methane	-0.249
NC(F)C(=O)O + NCCO -> NCCOC(=O)C(N)F + O	reverse of the hydrolysis of the C(=O)-O bond	-0.150
CC(=O)OCCN + NCN -> NCCOC(=O)C(N)N + C	reverse of the exchange of groups with methane	-0.167
CCN + COC(=O)C(N)N -> NCCOC(=O)C(N)N + C	reverse of the exchange of groups with methane	-0.250
NCC(Cl)OC(=O)C(N)N + Cl -> NCCOC(=O)C(N)N + ClCl	reverse of the chlorination of a saturated carbon	1.278
NCCOC(=O)C(N)(N)Cl + Cl -> NCCOC(=O)C(N)N + ClCl	reverse of the chlorination of a saturated carbon	1.498
NC(N)C(=O)O + NCCO -> NCCOC(=O)C(N)N + O	reverse of the hydrolysis of the C(=O)-O bond	-0.074
NCC(Cl)OC(=O)C(N)O + Cl -> NCCOC(=O)C(N)O + ClCl	reverse of the chlorination of a saturated carbon	1.324
NCCOC(=O)C(N)=O + [H][H] -> NCCOC(=O)C(N)O	reverse of the loss of hydrogen from the alcohol	-0.183
CC(N)O + NCCOC=O -> NCCOC(=O)C(N)O + C	reverse of the exchange of groups with methane	-0.299
NC(O)C(=O)O + NCCO -> NCCOC(=O)C(N)O + O	reverse of the hydrolysis of the C(=O)-O bond	-0.099
NC(Cl)COC(=O)C(N)O + Cl -> NCCOC(=O)C(N)O + ClCl	reverse of the chlorination of a saturated carbon	1.469
CCN + COC(=O)C(N)O -> NCCOC(=O)C(N)O + C	reverse of the exchange of groups with methane	-0.260
NCOC(=O)C(N)N + Br -> NCOC(=O)C(N)Br + N	reverse of the exchange of bromine for amino	-0.143
NC(Cl)OC(=O)C(N)Br + Cl -> NCOC(=O)C(N)Br + ClCl	reverse of the chlorination of a saturated carbon	1.261
NCOC(=O)C(N)Cl + Br -> NCOC(=O)C(N)Br + Cl	reverse of the exchange of bromine for chlorine	-0.118
CC(=O)OCN + NCBr -> NCOC(=O)C(N)Br + C	reverse of the exchange of groups with methane	-0.096
CC(N)Br + NCOC=O -> NCOC(=O)C(N)Br + C	reverse of the exchange of groups with methane	-0.233
NC(Br)C(=O)O + NCO -> NCOC(=O)C(N)Br + O	reverse of the hydrolysis of the C(=O)-O bond	-0.220
NCOC(=O)C(N)(Cl)Br + Cl -> NCOC(=O)C(N)Br + ClCl	reverse of the chlorination of a saturated carbon	1.023